Calculated bond strengths (isolated molecules, 298.15 K, ±2 kJ/mol)

O=C1CCC(Cc2ccccc2)O1:

bond: radicals formed; bond dissociation enthalpy (kJ/mol)
- C-C: O=C1CC[CH]O1 + [CH2]c1ccccc1; 328.5
- C-H: O=C1CCC([CH]c2ccccc2)O1 + [H]; 380.7
- C-H: O=C1[CH]CC(Cc2ccccc2)O1 + [H]; 399.0
- C-H: O=C1CC[C](Cc2ccccc2)O1 + [H]; 403.7
- C-H: O=C1C[CH]C(Cc2ccccc2)O1 + [H]; 413.4
- C-C: [CH2]C1CCC(=O)O1 + [c]1ccccc1; 439.9
- C-H: O=C1CCC(Cc2c[c]ccc2)O1 + [H]; 472.4
- C-H: O=C1CCC(Cc2cc[c]cc2)O1 + [H]; 472.7
- C-H: O=C1CCC(Cc2[c]cccc2)O1 + [H]; 474.3

O=C1CCC(Cl)O1:

- C-Cl: O=C1CC[CH]O1 + [Cl]; 349.2
- C-H: O=C1[CH]CC(Cl)O1 + [H]; 401.7
- C-H: O=C1CC[C](Cl)O1 + [H]; 409.2
- C-H: O=C1C[CH]C(Cl)O1 + [H]; 415.1